Bond strengths (computed, gas phase, 298.15 K, some bonds left out, ±0.02 eV)

CSC(=O)CC(C)C

| bond | radicals formed | bond dissociation enthalpy (eV) |
| --- | --- | --- |
| C-H | [CH2]C(C)CC(=O)SC + [H] | 4.417 |
| C-H | CSC(=O)C[C](C)C + [H] | 4.191 |
| C-H | [CH2]SC(=O)CC(C)C + [H] | 4.142 |
| C-H | CSC(=O)[CH]C(C)C + [H] | 4.032 |
| C-C | C[CH]CC(=O)SC + [CH3] | 3.841 |
| C-C | CS[C]=O + [CH2]C(C)C | 3.628 |
| C-C | [CH2]C(=O)SC + C[CH]C | 3.626 |
| C-S | [CH3] + CC(C)CC(=O)[S] | 3.369 |
| C-S | C[S] + CC(C)C[C]=O | 3.266 |

CCNCOC(C)=O

| bond | radicals formed | bond dissociation enthalpy (eV) |
| --- | --- | --- |
| C-H | [CH2]CNCOC(C)=O + [H] | 4.413 |
| C-O | CCNC[O] + C[C]=O | 4.367 |
| N-H | CC[N]COC(C)=O + [H] | 4.318 |
| C-H | [CH2]C(=O)OCNCC + [H] | 4.267 |
| C-H | CCN[CH]OC(C)=O + [H] | 4.244 |
| C-H | C[CH]NCOC(C)=O + [H] | 4.037 |
| C-C | CCNCO[C]=O + [CH3] | 4.019 |
| C-N | CC[NH] + [CH2]OC(C)=O | 3.826 |
| C-O | [CH2]NCC + CC([O])=O | 3.782 |
| C-N | [CH2]C + CC(=O)OC[NH] | 3.765 |
| C-C | [CH3] + [CH2]NCOC(C)=O | 3.615 |

CC(=O)NCC(=O)Br

| bond | radicals formed | bond dissociation enthalpy (eV) |
| --- | --- | --- |
| N-H | CC(=O)[N]CC(=O)Br + [H] | 4.714 |
| C-H | [CH2]C(=O)NCC(=O)Br + [H] | 4.274 |
| C-N | C[C]=O + [NH]CC(=O)Br | 4.178 |
| C-N | CC([NH])=O + [CH2]C(=O)Br | 3.915 |
| C-C | [CH3] + O=[C]NCC(=O)Br | 3.906 |
| C-H | CC(=O)N[CH]C(=O)Br + [H] | 3.547 |
| C-Br | CC(=O)NC[C]=O + [Br] | 3.026 |

C=C(C)C=C(O)CF

| bond | radicals formed | bond dissociation enthalpy (eV) |
| --- | --- | --- |
| C-C | C=[C]C + [CH]=C(O)CF | 4.977 |
| C-O | C=C(C)C=[C]CF + [OH] | 4.730 |
| C-H | [CH]=C(C)C=C(O)CF + [H] | 4.719 |
| C-H | C=C(C)[C]=C(O)CF + [H] | 4.599 |
| C-C | C=C(C)C=[C]O + [CH2]F | 4.388 |
| C-F | [CH2]C(O)=CC(=C)C + [F] | 4.085 |
| C-C | C=[C]C=C(O)CF + [CH3] | 3.877 |
| C-H | [CH2]C(=C)C=C(O)CF + [H] | 3.871 |
| C-H | C=C(C)C=C(O)[CH]F + [H] | 3.609 |
| O-H | C=C(C)C=C([O])CF + [H] | 3.282 |

NC(=O)c1csc(F)n1

| bond | radicals formed | bond dissociation enthalpy (eV) |
| --- | --- | --- |
| C-F | NC(=O)c1cs[c]n1 + [F] | 5.350 |
| C-H | NC(=O)c1[c]sc(F)n1 + [H] | 5.243 |
| N-H | [NH]C(=O)c1csc(F)n1 + [H] | 5.052 |
| C-C | N[C]=O + Fc1n[c]cs1 | 4.618 |
| C-N | [NH2] + O=[C]c1csc(F)n1 | 4.516 |

C=CCC(=O)NCCl

| bond | radicals formed | bond dissociation enthalpy (eV) |
| --- | --- | --- |
| C-H | [CH]=CCC(=O)NCCl + [H] | 4.853 |
| N-H | C=CCC(=O)[N]CCl + [H] | 4.820 |
| C-H | C=[C]CC(=O)NCCl + [H] | 4.696 |
| C-C | [CH]=C + [CH2]C(=O)NCCl | 4.293 |
| C-N | C=CC[C]=O + [NH]CCl | 4.199 |
| C-N | C=CCC([NH])=O + [CH2]Cl | 4.176 |
| C-H | C=CCC(=O)N[CH]Cl + [H] | 4.110 |
| C-H | C=C[CH]C(=O)NCCl + [H] | 3.571 |
| C-Cl | [CH2]NC(=O)CC=C + [Cl] | 3.387 |
| C-C | [CH2]C=C + O=[C]NCCl | 3.247 |

COc1nc(F)sc1O

| bond | radicals formed | bond dissociation enthalpy (eV) |
| --- | --- | --- |
| C-F | COc1n[c]sc1O + [F] | 5.287 |
| C-O | COc1[c]sc(F)n1 + [OH] | 4.776 |
| C-O | C[O] + Oc1[c]nc(F)s1 | 4.534 |
| C-H | [CH2]Oc1nc(F)sc1O + [H] | 4.255 |
| O-H | COc1nc(F)sc1[O] + [H] | 2.805 |
| C-O | [CH3] + [O]c1nc(F)sc1O | 2.129 |

CC#CC(C)(C)CC

| bond | radicals formed | bond dissociation enthalpy (eV) |
| --- | --- | --- |
| C-C | [CH3] + [C]#CC(C)(C)CC | 5.416 |
| C-C | [C]#CC + CC[C](C)C | 5.277 |
| C-H | [CH2]C(C)(C#CC)CC + [H] | 4.468 |
| C-H | [CH2]CC(C)(C)C#CC + [H] | 4.382 |
| C-H | CC#CC(C)(C)[CH]C + [H] | 4.326 |
| C-C | [CH2]C(C)(C)C#CC + [CH3] | 3.937 |
| C-H | [CH2]C#CC(C)(C)CC + [H] | 3.934 |
| C-C | CC#C[C](C)CC + [CH3] | 3.319 |
| C-C | CC#C[C](C)C + [CH2]C | 3.276 |